Bonds broken and formed, calculated (gas phase, 298.15 K, bond dissociation enthalpies in kJ/mol, from a machine-learned potential, ±2 kJ/mol)

OCOC=CC(F)(F)F + C (methane) -> CC=COCO + FC(F)F (fluoroform)
Broken: C-C in OCOC=CC(F)(F)F 464, C-H in C (methane) 438
Formed: C-C in CC=COCO 426, C-H in FC(F)F (fluoroform) 446
ΔH = 902 - 872 = 30 kJ/mol

C=CC(C#N)CCO + N (ammonia) -> NCCO (ethanolamine) + C=CCC#N
Broken: C-C in C=CC(C#N)CCO 300, N-H in N (ammonia) 449
Formed: C-N in NCCO (ethanolamine) 369, C-H in C=CCC#N 342
ΔH = 749 - 711 = 38 kJ/mol

NCC1COC1=O + ClCl (chlorine) -> NCCl + O=C1OCC1Cl
Broken: C-C in NCC1COC1=O 351, Cl-Cl in ClCl (chlorine) 242
Formed: C-Cl in NCCl 343, C-Cl in O=C1OCC1Cl 333
ΔH = 593 - 676 = -83 kJ/mol

CC(=O)C=CN(C)C + F (hydrogen fluoride) -> CN(C)C=CC(=O)F + C (methane)
Broken: C-C in CC(=O)C=CN(C)C 345, F-H in F (hydrogen fluoride) 570
Formed: C-F in CN(C)C=CC(=O)F 506, C-H in C (methane) 438
ΔH = 915 - 944 = -29 kJ/mol

N#CC1CCCC1N + O (water) -> NC1CCCC1O + C#N (hydrogen cyanide)
Broken: C-C in N#CC1CCCC1N 500, O-H in O (water) 496
Formed: C-O in NC1CCCC1O 403, C-H in C#N (hydrogen cyanide) 528
ΔH = 996 - 931 = 65 kJ/mol